Molecules relaxed and distorted, calculated positions (Å). Atoms in the order of the SMILES, hydrogens last

C#C/C=C\C(=C)c1ccccc1:

Relaxed:
C1: at (3.789, 1.399, -1.880)
C2: at (3.327, 0.474, -1.255)
C3: at (2.846, -0.666, -0.549)
C4: at (1.699, -0.740, 0.150)
C5: at (0.718, 0.334, 0.371)
C6: at (1.092, 1.604, 0.586)
C7: at (-0.708, -0.068, 0.365)
C8: at (-1.146, -1.087, -0.487)
C9: at (-2.485, -1.458, -0.520)
C10: at (-3.407, -0.825, 0.304)
C11: at (-2.980, 0.183, 1.165)
C12: at (-1.642, 0.555, 1.197)
H13: at (4.179, 2.223, -2.423)
H14: at (3.467, -1.550, -0.609)
H15: at (1.451, -1.701, 0.582)
H16: at (2.135, 1.881, 0.626)
H17: at (0.356, 2.386, 0.718)
H18: at (-0.434, -1.576, -1.138)
H19: at (-2.807, -2.241, -1.192)
H20: at (-4.447, -1.116, 0.282)
H21: at (-3.688, 0.671, 1.819)
H22: at (-1.313, 1.318, 1.888)

102.9 kJ/mol higher:
C1: at (3.758, 1.367, -1.917)
C2: at (3.394, 0.450, -1.277)
C3: at (2.837, -0.694, -0.587)
C4: at (1.753, -0.721, 0.151)
C5: at (0.754, 0.349, 0.394)
C6: at (1.092, 1.628, 0.587)
C7: at (-0.628, -0.065, 0.402)
C8: at (-1.115, -1.097, -0.483)
C9: at (-2.581, -1.473, -0.532)
C10: at (-3.447, -0.860, 0.326)
C11: at (-2.975, 0.233, 1.183)
C12: at (-1.632, 0.529, 1.200)
H13: at (4.253, 2.184, -2.450)
H14: at (3.500, -1.487, -0.557)
H15: at (1.500, -1.721, 0.612)
H16: at (2.141, 1.888, 0.632)
H17: at (0.367, 2.389, 0.787)
H18: at (-0.404, -1.591, -1.183)
H19: at (-2.781, -2.229, -1.189)
H20: at (-4.411, -1.147, 0.245)
H21: at (-3.698, 0.670, 1.806)
H22: at (-1.304, 1.319, 1.896)

N#CC/C(O)=C\C(N)=O:

Relaxed:
N1: at (2.139, -1.836, -2.750)
C2: at (1.659, -1.522, -1.746)
C3: at (0.988, -1.036, -0.542)
C4: at (0.051, 0.112, -0.865)
O5: at (-0.052, 0.509, -2.148)
C6: at (-0.682, 0.754, 0.058)
C7: at (-0.648, 0.408, 1.484)
N8: at (-1.469, 1.158, 2.268)
O9: at (0.042, -0.487, 1.956)
H10: at (0.433, -1.848, -0.076)
H11: at (1.724, -0.722, 0.194)
H12: at (0.520, -0.018, -2.719)
H13: at (-1.321, 1.557, -0.283)
H14: at (-1.958, 1.953, 1.908)
H15: at (-1.427, 1.014, 3.260)

433.6 kJ/mol higher:
N1: at (2.221, -1.911, -2.750)
C2: at (1.489, -1.604, -1.771)
C3: at (0.815, -1.047, -0.589)
C4: at (0.047, 0.170, -0.826)
O5: at (-0.066, 0.506, -2.202)
C6: at (-0.600, 0.791, 0.156)
C7: at (-0.721, 0.311, 1.538)
N8: at (-1.529, 1.181, 2.076)
O9: at (0.060, -0.567, 1.956)
H10: at (0.633, -1.872, 0.034)
H11: at (1.678, -0.756, 0.037)
H12: at (0.528, 0.165, -2.649)
H13: at (-1.283, 1.567, -0.251)
H14: at (-1.963, 1.909, 1.983)
H15: at (-1.487, 0.986, 3.286)

C=CC/C=C/C=C/c1ccc([N+](=O)[O-])cc1:

Relaxed:
C1: at (-4.120, 4.763, -0.703)
C2: at (-3.341, 4.034, 0.095)
C3: at (-1.845, 3.974, -0.014)
C4: at (-1.372, 2.598, -0.371)
C5: at (-0.531, 1.866, 0.374)
C6: at (-0.088, 0.538, 0.008)
C7: at (0.797, -0.169, 0.733)
C8: at (1.298, -1.506, 0.422)
C9: at (0.746, -2.312, -0.584)
C10: at (1.259, -3.570, -0.851)
C11: at (2.336, -4.025, -0.104)
N12: at (2.882, -5.356, -0.383)
O13: at (2.342, -6.019, -1.257)
O14: at (3.845, -5.724, 0.275)
C15: at (2.907, -3.264, 0.903)
C16: at (2.376, -2.009, 1.160)
H17: at (-3.697, 5.379, -1.486)
H18: at (-5.195, 4.764, -0.596)
H19: at (-3.792, 3.421, 0.867)
H20: at (-1.519, 4.686, -0.775)
H21: at (-1.387, 4.273, 0.932)
H22: at (-1.759, 2.179, -1.295)
H23: at (-0.142, 2.278, 1.301)
H24: at (-0.497, 0.127, -0.909)
H25: at (1.205, 0.287, 1.630)
H26: at (-0.098, -1.960, -1.157)
H27: at (0.840, -4.199, -1.619)
H28: at (3.741, -3.655, 1.463)
H29: at (2.808, -1.400, 1.943)

94.4 kJ/mol higher:
C1: at (-4.120, 4.763, -0.703)
C2: at (-3.341, 4.034, 0.095)
C3: at (-1.936, 3.915, -0.203)
C4: at (-1.372, 2.598, -0.371)
C5: at (-0.531, 1.866, 0.374)
C6: at (-0.088, 0.538, 0.008)
C7: at (0.797, -0.169, 0.733)
C8: at (1.298, -1.506, 0.422)
C9: at (0.746, -2.312, -0.584)
C10: at (1.259, -3.570, -0.851)
C11: at (2.336, -4.025, -0.104)
N12: at (2.882, -5.356, -0.383)
O13: at (2.342, -6.019, -1.257)
O14: at (3.845, -5.724, 0.275)
C15: at (2.907, -3.264, 0.903)
C16: at (2.376, -2.009, 1.160)
H17: at (-3.697, 5.379, -1.486)
H18: at (-5.195, 4.764, -0.596)
H19: at (-3.792, 3.421, 0.867)
H20: at (-1.519, 4.686, -0.775)
H21: at (-1.387, 4.273, 0.932)
H22: at (-1.759, 2.179, -1.295)
H23: at (-0.142, 2.278, 1.301)
H24: at (-0.497, 0.127, -0.909)
H25: at (1.205, 0.287, 1.630)
H26: at (-0.098, -1.960, -1.157)
H27: at (0.840, -4.199, -1.619)
H28: at (3.741, -3.655, 1.463)
H29: at (2.808, -1.400, 1.943)

COC[C@H]1C=C(SC)C1:

Relaxed:
C1: at (-1.848, 1.084, 2.846)
O2: at (-1.218, 1.289, 1.604)
C3: at (-1.491, 0.238, 0.705)
C4: at (-0.775, 0.516, -0.591)
C5: at (0.734, 0.380, -0.564)
C6: at (0.736, -0.660, -1.419)
S7: at (1.932, -1.680, -2.141)
C8: at (3.396, -0.945, -1.398)
C9: at (-0.768, -0.687, -1.588)
H10: at (-1.606, 1.932, 3.479)
H11: at (-1.493, 0.165, 3.322)
H12: at (-2.936, 1.019, 2.732)
H13: at (-2.575, 0.158, 0.537)
H14: at (-1.143, -0.716, 1.122)
H15: at (-1.143, 1.447, -1.027)
H16: at (1.502, 0.923, -0.037)
H17: at (3.356, -1.038, -0.315)
H18: at (3.471, 0.104, -1.677)
H19: at (4.257, -1.486, -1.779)
H20: at (-1.131, -0.460, -2.589)
H21: at (-1.259, -1.587, -1.217)

95.9 kJ/mol higher:
C1: at (-1.851, 1.105, 2.818)
O2: at (-1.233, 1.234, 1.634)
C3: at (-1.479, 0.250, 0.673)
C4: at (-0.708, 0.563, -0.661)
C5: at (0.701, 0.405, -0.552)
C6: at (0.750, -0.730, -1.427)
S7: at (1.929, -1.708, -2.159)
C8: at (3.349, -0.971, -1.452)
C9: at (-0.748, -0.642, -1.566)
H10: at (-1.590, 1.899, 3.440)
H11: at (-1.493, 0.136, 3.289)
H12: at (-2.931, 1.046, 2.706)
H13: at (-2.545, 0.137, 0.525)
H14: at (-1.222, -0.767, 1.166)
H15: at (-1.155, 1.451, -1.020)
H16: at (1.496, 0.929, -0.098)
H17: at (3.309, -0.937, -0.339)
H18: at (3.390, 0.132, -1.739)
H19: at (4.255, -1.531, -1.827)
H20: at (-1.121, -0.501, -2.596)
H21: at (-1.270, -1.574, -1.228)